**Reaction enthalpies from bond strengths (computed, gas phase, 298.15 K, bond dissociation enthalpies in kJ/mol, machine-learned potential, ±2 kJ/mol)**

BrCCCOc1ccccc1 + N -> NCCOc1ccccc1 + CBr; broken C-C in BrCCCOc1ccccc1 382.5, N-H in N 448.6; formed C-N in NCCOc1ccccc1 365.2, C-H in CBr 420.9; ΔH 831.1 - 786.1 = 45.0 kJ/mol